Calculated tautomers (isolated molecules, 298.15 K, ±0.5 kcal/mol)

tautomer A,tautomer B,ΔH (A to B) (kcal/mol),ΔG (A to B) (kcal/mol),B at equilibrium (%)
CC(C)C1CC(C(=O)O)=C(O)O1,CC(C)C1CC(C(=O)O)C(=O)O1,-9.4,-9.6,>99
CC(C)C1CC(=C(O)O)C(=O)O1,CC(C)C1CC(C(=O)O)C(=O)O1,-10.0,-10.2,>99